## Calculated reaction energies (gas phase, 298.15 K, ±0.02 eV)

reaction: heat of reaction (eV); Gibbs energy of reaction (eV)
- OB(O)C1COCO1 + ClCl = OB(O)C1(Cl)COCO1 + Cl: -1.426; -1.395
- OB(O)C1COCO1 + ClCl = OB(O)C1COC(Cl)O1 + Cl: -1.602; -1.555
- OC1COCO1 = C1=COCO1 + O: 0.775; 0.291
- OC1COCO1 + ClCl = OC1COC(Cl)O1 + Cl: -1.497; -1.477
- OCC1COCO1 + C = CC1COCO1 + CO: 0.280; 0.176
- OCC1COCO1 = C=C1COCO1 + O: 0.273; -0.208
- OCCC1COCO1 + ClCl = OCCC1COC(Cl)O1 + Cl: -1.552; -1.529
- OCCC1COCO1 = O=CCC1COCO1 + [H][H]: 0.779; 0.390
- SC1COCO1 + ClCl = SC1(Cl)COCO1 + Cl: -1.239; -1.225
- SC1COCO1 + ClCl = SC1COC(Cl)O1 + Cl: -1.487; -1.458
- BrC1=NOCC1 + Cl = ClC1=NOCC1 + Br: 0.046; 0.046
- BrC1=NOCC1 + ClCl = ClC1CC(Br)=NO1 + Cl: -1.372; -1.343
- C#CC1=NOCC1 + [H][H] = C#CC1CCON1: -0.463; -0.084
- C#CC1=NOCC1 + C = C#C + CC1=NOCC1: 0.167; 0.164
- C#CCC1=NOCC1 + ClCl = C#CCC1=NOCC1Cl + Cl: -1.242; -1.207
- C#CCC1=NOCC1 + C = C#CC + CC1=NOCC1: 0.006; -0.040
- C1CC(C2CC2)=NO1 + [H][H] = CC(C)C1=NOCC1: -1.623; -1.277
- C1CC(C2CC2)=NO1 + [H][H] = C1CC(C2CC2)NO1: -0.452; -0.066
- C1CC(C2CO2)=NO1 + ClCl = ClC1CC(C2CO2)=NO1 + Cl: -1.403; -1.368
- C1CC(C2CO2)=NO1 + O = OCC(O)C1=NOCC1: -1.127; -0.638
- C=C(C)C1=NOCC1 + O = CC(CO)C1=NOCC1: -0.236; 0.258
- C=C(C)C1=NOCC1 + [H][H] = CC(C)C1=NOCC1: -1.085; -0.716
- C=CCC1=NOCC1 + BrBr = BrCC(Br)CC1=NOCC1: -1.260; -0.737
- C=CCC1=NOCC1 + C=CC=C = C1=CCC(CC2=NOCC2)CC1: -1.751; -1.101